Computed enthalpies of isomers (isolated molecules, 298.15 K)

**C6H14NOP (±0.008 eV)**

{"isomer": "COC[C@@H]1C[N@@]1P(C)C", "enthalpy_above_the_lowest_of_these_ev": 0.000}
{"isomer": "COC[C@@H]1C[N@]1P(C)C", "enthalpy_above_the_lowest_of_these_ev": 0.032}

**C12H12F3NO2 (±0.03 eV)**

{"isomer": "C=C(C)N[C@@H](C(=O)O)c1ccc(C(F)(F)F)cc1", "enthalpy_above_the_lowest_of_these_ev": 0.000}
{"isomer": "CC(=O)COC(=N)Cc1ccc(C(F)(F)F)cc1", "enthalpy_above_the_lowest_of_these_ev": 0.360}